## Isomers (computed, isolated molecules, 298.15 K)

### C7H13O3P (±0.9 kJ/mol)

| isomer | relative enthalpy (kJ/mol) |
| --- | --- |
| CP(C)C[C@@H](C(=O)O)[C@@H]1CO1 | 0.0 |
| CP(C)C[C@@H](C(=O)O)[C@H]1CO1 | 1.8 |

### C11H10O3 (±3 kJ/mol)

| isomer | relative enthalpy (kJ/mol) |
| --- | --- |
| CC#C[C@@H](O)/C=C/C(=O)c1ccco1 | 193.6 |
| CC(=O)C(=C=O)COc1ccccc1 | 0.0 |
| O=CC(=O)/C=C/[C@@H](O)c1ccccc1 | 17.7 |
| C#C[C@@H](O)C(=O)COc1ccccc1 | 146.2 |
| CC#CC(=O)/C=C/[C@@H](O)c1ccco1 | 199.2 |

### C14H20F2N4O (±1.3 kJ/mol)

| isomer | relative enthalpy (kJ/mol) |
| --- | --- |
| Oc1cnc2c(n1)[C@@H](C(F)F)[C@@H](C[C@H]1CCNC1)NCC2 | 0.0 |
| Oc1cnc2c(n1)[C@@H](C(F)F)[C@H](C[C@@H]1CCNC1)NCC2 | 0.1 |
| Oc1cnc2c(n1)[C@@H](C(F)F)[C@@H](C[C@@H]1CCNC1)NCC2 | 1.5 |
| Oc1cnc2c(n1)[C@@H](C(F)F)[C@H](C[C@H]1CCNC1)NCC2 | 2.7 |

### C10H12F2O (±1 kJ/mol)

| isomer | relative enthalpy (kJ/mol) |
| --- | --- |
| FC(F)[C@@H]1CC[C@H](c2ccco2)C1 | 0.3 |
| FC(F)[C@@H]1CC[C@@H](c2ccco2)C1 | 0.0 |

### C12H9N3O3 (±3 kJ/mol)

| isomer | relative enthalpy (kJ/mol) |
| --- | --- |
| c1ccc2cc(OCOc3nnon3)ccc2c1 | 173.8 |
| C=Cc1ccc(OC(=O)c2ccnc(O)c2)nn1 | 0.0 |
| O=C(Oc1ccccc1)c1cnncc1/C=N/O | 145.5 |

### C9H15NO2 (±2 kJ/mol)

| isomer | relative enthalpy (kJ/mol) |
| --- | --- |
| O=C1N[C@@H](CCO)[C@@H]1C1CCC1 | 191.6 |
| CC(=O)C[C@@H]1C(=O)N[C@H]1C(C)C | 82.3 |
| CC(=O)[C@@H]1C(=O)N[C@H]1C(C)(C)C | 75.8 |
| CC[C@@H]1CCN(C(C)=O)C(=O)C1 | 0.0 |